Effects of one substituent (calculated, gas phase, 298.15 K, ±0.5 kcal/mol)

**Bond dissociation enthalpy**

substituent	molecule	product	bond dissociation enthalpy (kcal/mol)
vinyl	C=Cc1ccc2cc(C(=O)OC)oc2c1	C=Cc1[c]cc2cc(C(=O)OC)oc2c1 + [H]	112.7
cyano	COC(=O)c1cc2ccc(C#N)cc2o1	COC(=O)c1cc2c[c]c(C#N)cc2o1 + [H]	115.2
carboxy	COC(=O)c1cc2ccc(C(=O)O)cc2o1	COC(=O)c1cc2c[c]c(C(=O)O)cc2o1 + [H]	114.6
dimethylamino	COC(=O)c1cc2ccc(N(C)C)cc2o1	COC(=O)c1cc2c[c]c(N(C)C)cc2o1 + [H]	111.6
acetamido	COC(=O)c1cc2ccc(NC(C)=O)cc2o1	COC(=O)c1cc2c[c]c(NC(C)=O)cc2o1 + [H]	113.5
acetyl	COC(=O)c1cc2ccc(C(C)=O)cc2o1	COC(=O)c1cc2c[c]c(C(C)=O)cc2o1 + [H]	112.6
trifluoromethyl	COC(=O)c1cc2ccc(C(F)(F)F)cc2o1	COC(=O)c1cc2c[c]c(C(F)(F)F)cc2o1 + [H]	114.6
isopropyl	COC(=O)c1cc2ccc(C(C)C)cc2o1	COC(=O)c1cc2c[c]c(C(C)C)cc2o1 + [H]	112.6
bromo	COC(=O)c1cc2ccc(Br)cc2o1	COC(=O)c1cc2c[c]c(Br)cc2o1 + [H]	114.6
tert-butyl	COC(=O)c1cc2ccc(C(C)(C)C)cc2o1	COC(=O)c1cc2c[c]c(C(C)(C)C)cc2o1 + [H]	111.9
carbamoyl	COC(=O)c1cc2ccc(C(N)=O)cc2o1	COC(=O)c1cc2c[c]c(C(N)=O)cc2o1 + [H]	111.4
hydroxy	COC(=O)c1cc2ccc(O)cc2o1	COC(=O)c1cc2c[c]c(O)cc2o1 + [H]	113.9

substituent	molecule	product	bond dissociation enthalpy (kcal/mol)
cyanomethyl	CC(=O)NC1CCC=C1CC#N	CC(=O)NC1CC[C]=C1CC#N + [H]	113.7
methylsulfonyl	CC(=O)NC1CCC=C1S(C)(=O)=O	CC(=O)NC1CC[C]=C1S(C)(=O)=O + [H]	116.2
amino	CC(=O)NC1CCC=C1N	CC(=O)NC1CC[C]=C1N + [H]	114.7
H	CC(=O)NC1C=CCC1	CC(=O)NC1C=[C]CC1 + [H]	113.7
acetyl	CC(=O)NC1CCC=C1C(C)=O	CC(=O)NC1CC[C]=C1C(C)=O + [H]	112.7
chloromethyl	CC(=O)NC1CCC=C1CCl	CC(=O)NC1CC[C]=C1CCl + [H]	113.7

**Proton affinity**

substituent	molecule	product	proton affinity (kcal/mol)
isopropyl	CC(C)CNC(=O)OCCO	CC(C)CNC(=O)[OH+]CCO	191.2
tert-butyl	CC(C)(C)CNC(=O)OCCO	CC(C)(C)CNC(=O)[OH+]CCO	190.9
bromo	O=C(NCBr)OCCO	O=C(NCBr)[OH+]CCO	181.4
cyano	N#CCNC(=O)OCCO	N#CCNC(=O)[OH+]CCO	180.1
mercapto	O=C(NCS)OCCO	O=C(NCS)[OH+]CCO	185.5
methyl	CCNC(=O)OCCO	CCNC(=O)[OH+]CCO	189.6
ethynyl	C#CCNC(=O)OCCO	C#CCNC(=O)[OH+]CCO	187.2
cyclopropyl	O=C(NCC1CC1)OCCO	O=C(NCC1CC1)[OH+]CCO	191.1
hydroxy	O=C(NCO)OCCO	O=C(NCO)[OH+]CCO	190.6
ethyl	CCCNC(=O)OCCO	CCCNC(=O)[OH+]CCO	189.9
phenyl	O=C(NCc1ccccc1)OCCO	O=C(NCc1ccccc1)[OH+]CCO	193.5
fluoro	O=C(NCF)OCCO	O=C(NCF)[OH+]CCO	185.1